Tautomeric equilibria (calculated, gas phase, 298.15 K, ±0.3 to 0.7 kcal/mol)

tautomer A: tautomer B | ΔH (A to B) (kcal/mol) | ΔG (A to B) (kcal/mol)
- Cc1nccnc1Br: C=C1NC=CN=C1Br | 21.3 | 21.2
- N=CC[N+](=O)[O-]: NC=C[N+](=O)[O-] | -8.1 | -7.3
- N=CC[N+](=O)[O-]: N=CC=[N+]([O-])O | 3.3 | 5.0
- N=CC[N+](=O)[O-]: NC=C=[N+]([O-])O | 37.3 | 36.9
- CC(C)c1ccc(S)[nH]1: CC(C)C1=CCC(=S)N1 | 2.6 | 3.1
- CC(C)c1ccc(S)[nH]1: CC(C)C1=CCC(S)=N1 | 9.8 | 10.1
- O=C(Cc1ccc(C(F)(F)F)cc1)NO: ONC(O)=Cc1ccc(C(F)(F)F)cc1 | 18.5 | 18.5
- O=C(Cc1ccc(C(F)(F)F)cc1)NO: O=NC(O)Cc1ccc(C(F)(F)F)cc1 | 24.3 | 24.4
- O=C(Cc1ccc(C(F)(F)F)cc1)NO: ON=C(O)Cc1ccc(C(F)(F)F)cc1 | 1.6 | 1.6
- CC(=O)c1cc([N+](=O)[O-])no1: C=C(O)c1cc([N+](=O)[O-])no1 | 9.2 | 9.8
- O=C(O)C(COC(F)(F)F)=NO: O=NC(COC(F)(F)F)C(=O)O | 15.4 | 14.4
- O=CCC(=O)C(=O)Cc1ccc([N+](=O)[O-])cc1: O=CC=C(O)C(O)=Cc1ccc([N+](=O)[O-])cc1 | -1.8 | -0.3
- O=CCC(=O)C(=O)Cc1ccc([N+](=O)[O-])cc1: O=C(C=CO)C(O)=Cc1ccc([N+](=O)[O-])cc1 | -5.7 | -4.0
- O=CCC(=O)C(=O)Cc1ccc([N+](=O)[O-])cc1: O=C(C=CO)C(=O)Cc1ccc([N+](=O)[O-])cc1 | -4.1 | -3.0
- O=CCC(=O)C(=O)Cc1ccc([N+](=O)[O-])cc1: O=CC=C(O)C(=O)Cc1ccc([N+](=O)[O-])cc1 | -3.6 | -2.4
- COC(=O)COc1cccc(Br)c1: COC(O)=COc1cccc(Br)c1 | 24.9 | 24.3
- CC(=O)c1cscc1C: C=C(O)c1cscc1C | 13.7 | 14.0
- CS(=O)(=O)N1CCC([N+](=O)[O-])CC1: CS(=O)(=O)N1CCC(=[N+]([O-])O)CC1 | 11.2 | 11.1
- CN(C)c1cc(N)cc(O)c1: CN(C)C1=CC(=N)CC(O)=C1 | 21.1 | 20.9
- CN(C)c1cc(N)cc(O)c1: CN(C)C1=CC(=N)CC(=O)C1 | 14.0 | 13.9
- CN(C)c1cc(N)cc(O)c1: CN(C)C1=CC(O)=CC(=N)C1 | 19.3 | 19.3
- CN(C)c1cc(N)cc(O)c1: CN(C)C1=CC(=O)C=C(N)C1 | 8.2 | 8.3
- COC(=O)c1c[nH]c2cc(OC)ccc12: COC(O)=C1C=Nc2cc(OC)ccc21 | 29.8 | 29.3
- COC(=O)c1c[nH]c2cc(OC)ccc12: COC(=O)C1C=Nc2cc(OC)ccc21 | 15.6 | 15.4